Computed positions (bohr), a relaxed molecule. Atoms in the order of the SMILES, hydrogens last

CC(=O)N/C=C\[C@H](O)N(C)C

atom x y z
C1 1.851 4.897 -4.046
C2 -0.645 3.525 -3.987
O3 -2.476 4.241 -5.175
N4 -0.698 1.433 -2.461
C5 -2.865 0.010 -2.110
C6 -3.036 -2.018 -0.604
C7 -0.941 -3.225 0.889
O8 -1.957 -4.668 2.924
N9 0.989 -1.433 1.676
C10 3.208 -2.732 2.667
C11 0.061 0.398 3.514
H12 2.302 5.364 -5.995
H13 3.380 3.798 -3.222
H14 1.652 6.657 -3.002
H15 0.828 0.898 -1.437
H16 -4.468 0.682 -3.181
H17 -4.826 -3.004 -0.552
H18 0.027 -4.625 -0.278
H19 -3.282 -3.699 3.693
H20 3.915 -4.056 1.261
H21 4.678 -1.347 3.059
H22 2.793 -3.772 4.408
H23 -0.392 -0.479 5.336
H24 -1.616 1.338 2.785
H25 1.517 1.817 3.837